Bond strengths of FC(F)CSc1cnc2c(c1)SCCC2 (computed, gas phase, 298.15 K, from a machine-learned potential, ±0.6 kcal/mol):

bond: radicals formed | bond dissociation enthalpy (kcal/mol)
- C-F: fluorine atom ([F]) + F[CH]CSc1cnc2c(c1)SCCC2 | 119.0
- C-H: FC(F)CSc1[c]c2c(nc1)CCCS2 + hydrogen atom ([H]) | 112.1
- C-H: FC(F)CSc1[c]nc2c(c1)SCCC2 + hydrogen atom ([H]) | 107.0
- C-H: F[C](F)CSc1cnc2c(c1)SCCC2 + hydrogen atom ([H]) | 100.5
- C-H: FC(F)CSc1cnc2c(c1)SC[CH]C2 + hydrogen atom ([H]) | 98.3
- C-H: FC(F)[CH]Sc1cnc2c(c1)SCCC2 + hydrogen atom ([H]) | 94.3
- C-H: FC(F)CSc1cnc2c(c1)S[CH]CC2 + hydrogen atom ([H]) | 92.1
- C-S: FC(F)C[S] + [c]1cnc2c(c1)SCCC2 | 87.2
- C-C: F[CH]F + [CH2]Sc1cnc2c(c1)SCCC2 | 86.7
- C-H: FC(F)CSc1cnc2c(c1)SCC[CH]2 + hydrogen atom ([H]) | 85.7
- C-S: [CH2]C(F)F + [S]c1cnc2c(c1)SCCC2 | 67.5